# Computed heats of reaction (isolated molecules, 298.15 K, machine-learned potential, ±3 kJ/mol)

reaction: type | ΔH (kJ/mol)
CC(=O)SCN(C)C + ClCl = CC(=O)SCN(C)CCl + Cl: chlorination of a saturated carbon | -134
CC(=O)SCN(C)C + C = CC + CN(C)CSC=O: exchange of groups with methane | 41
CC(=O)SCN(C)C + OO = CC(=O)S(=O)CN(C)C + O: oxidation of the sulfur atom with hydrogen peroxide | -165
CC(=O)SCN(C)C + ClCl = CC(=O)SC(Cl)N(C)C + Cl: chlorination of a saturated carbon | -120
CC=CC(C)=O + Cl = CC(=O)CC(C)Cl: addition of hydrogen chloride to the C=C bond | -57
CC=CC(C)=O + Br = CCC(Br)C(C)=O: addition of hydrogen bromide to the C=C bond | -55
CC=CC(C)=O + ClCl = CC=CC(=O)CCl + Cl: chlorination of a saturated carbon | -103
CC=CC(C)=O + C#N = CC=CC(C)(O)C#N: addition of hydrogen cyanide to the carbonyl group | -35
CC=CC(C)=O + CO = CC=CC(C)(O)OC: addition of methanol to the carbonyl group | -26
CC=CC(C)=O + O = CC=CC(C)(O)O: hydration of the carbonyl group | -10
CC=CC(C)=O + C = CC=CC + CC=O: exchange of groups with methane | 45
CC=CC(C)=O + O = CCC(O)C(C)=O: addition of water to the C=C bond | -40
CSCC=NCC(C)C + C = CC(C)C + CN=CCSC: exchange of groups with methane | 19
CSCC=NCC(C)C + ClCl = CC(C)CN=CCSCCl + Cl: chlorination of a saturated carbon | -113
CSCC=NCC(C)C + C = CCC + CCN=CCSC: exchange of groups with methane | 19
CSCC=NCC(C)C + [H][H] = CSCCNCC(C)C: hydrogenation of the C=N bond | -80
CSCC=NCC(C)C + OO = CC(C)CN=CCS(C)=O + O: oxidation of the sulfur atom with hydrogen peroxide | -212
CSCC=NCC(C)C + ClCl = CSCC=NC(Cl)C(C)C + Cl: chlorination of a saturated carbon | -131
NCc1cc(=O)cco1 + C = CN + Cc1cc(=O)cco1: exchange of groups with methane | 14
NCc1cc(=O)cco1 + ClCl = NC(Cl)c1cc(=O)cco1 + Cl: chlorination of a saturated carbon | -131
NCc1cc(=O)cco1 + O[N+](=O)[O-] = NCc1cc(=O)cc([N+](=O)[O-])o1 + O: nitration of the aromatic ring with nitric acid | -97
NCc1cc(=O)cco1 + ClCl = NCc1cc(=O)cc(Cl)o1 + Cl: chlorination of the aromatic ring | -116
NCc1cc(=O)cco1 + O[N+](=O)[O-] = NCc1occc(=O)c1[N+](=O)[O-] + O: nitration of the aromatic ring with nitric acid | -91
NCc1cc(=O)cco1 + ClCl = NCc1occc(=O)c1Cl + Cl: chlorination of the aromatic ring | -108